Calculated positions (Å), relaxed positions (Å), forces (eV/Å, ±0.009) and work on the way back, half of force times distance (eV), distorted molecules. Atoms in the order of the SMILES, hydrogens last

# O=C(O)C[C@H]1CC[C@@H](c2cccs2)C1

atom  x (Å)   y (Å)   z (Å)   x0 (Å)  y0 (Å)  z0 (Å)  Fx (eV/Å)  Fy (eV/Å)  Fz (eV/Å)  work (eV)
O1    3.365   -0.693  -2.604  3.365   -0.693  -2.604  -3.238     4.157      -1.392     0.000
C2    2.607   0.328   -2.970  2.676   0.236   -2.937  5.351      -6.730     2.229      0.531
O3    3.063   1.120   -3.881  3.063   1.120   -3.881  -0.270     1.845      -1.326     0.000
C4    1.306   0.557   -2.407  1.306   0.557   -2.407  -1.438     0.900      0.136      0.000
C5    0.926   -0.260  -1.189  0.926   -0.260  -1.189  0.209      -0.150     0.004      0.000
C6    1.744   0.060   0.066   1.744   0.060   0.066   0.024      -0.002     0.023      0.000
C7    0.873   -0.410  1.248   0.873   -0.410  1.248   -0.006     0.049      -0.009     0.000
C8    -0.542  -0.675  0.663   -0.542  -0.675  0.663   0.007      -0.014     -0.026     0.000
C9    -1.675  -0.245  1.537   -1.675  -0.245  1.537   0.008      -0.001     -0.014     0.000
C10   -2.605  -1.031  2.159   -2.605  -1.031  2.159   0.010      0.003      -0.003     0.000
C11   -3.538  -0.293  2.939   -3.538  -0.293  2.939   0.003      0.007      0.006      0.000
C12   -3.302  1.049   2.897   -3.302  1.049   2.897   0.007      -0.019     -0.001     0.000
S13   -1.950  1.418   1.910   -1.950  1.418   1.910   -0.002     -0.010     0.000      0.000
C14   -0.503  -0.014  -0.721  -0.503  -0.014  -0.721  -0.041     0.049      -0.052     0.000
H15   3.932   0.827   -4.184  3.932   0.827   -4.184  -0.110     -0.311     0.327      0.000
H16   1.267   1.627   -2.190  1.267   1.627   -2.190  -0.304     0.106      0.082      0.000
H17   0.606   0.389   -3.230  0.606   0.389   -3.230  -0.212     0.072      0.032      0.000
H18   1.045   -1.321  -1.427  1.045   -1.321  -1.427  0.019      0.040      -0.014     0.000
H19   1.893   1.142   0.120   1.893   1.142   0.120   -0.006     -0.004     0.005      0.000
H20   2.726   -0.406  0.047   2.726   -0.406  0.047   -0.005     0.002      -0.029     0.000
H21   1.266   -1.316  1.705   1.266   -1.316  1.705   0.008      -0.019     0.010      0.000
H22   0.826   0.346   2.031   0.826   0.346   2.031   0.001      -0.005     -0.017     0.000
H23   -0.659  -1.751  0.515   -0.659  -1.751  0.515   -0.002     0.006      0.004      0.000
H24   -2.613  -2.107  2.060   -2.613  -2.107  2.060   -0.001     -0.003     -0.003     0.000
H25   -4.343  -0.738  3.503   -4.343  -0.738  3.503   -0.008     0.000      0.002      0.000
H26   -3.846  1.838   3.386   -3.846  1.838   3.386   -0.010     0.015      0.005      0.000
H27   -1.264  -0.411  -1.394  -1.264  -0.411  -1.394  0.013      0.007      0.016      0.000
H28   -0.673  1.063   -0.623  -0.673  1.063   -0.623  -0.010     0.007      0.006      0.000

Sum of the work: 0.531 eV. Energy above the relaxed shape: 0.579 eV

# [N-]=[N+]=Cc1ccc(Cl)cc1

atom  x (Å)   y (Å)   z (Å)   x0 (Å)  y0 (Å)  z0 (Å)  Fx (eV/Å)  Fy (eV/Å)  Fz (eV/Å)  work (eV)
N1    3.084   -2.026  -1.093  3.113   -2.104  -0.995  10.650     -14.151    2.150      0.812
N2    2.501   -1.191  -1.211  2.421   -1.226  -1.210  -11.955    14.045     -1.704     0.232
C3    1.551   -0.249  -1.388  1.601   -0.236  -1.409  4.057      -0.107     -3.151     0.134
C4    0.477   -0.085  -0.591  0.492   -0.012  -0.498  -4.514     1.941      2.758      0.165
C5    -0.470  1.064   -0.679  -0.377  1.058   -0.738  8.769      -2.816     -6.424     0.606
C6    -1.340  1.388   0.151   -1.447  1.310   0.106   -7.223     2.454      3.926      0.202
C7    -1.694  0.606   1.227   -1.658  0.488   1.205   2.460      -4.003     2.382      0.254
Cl8   -2.986  0.805   2.337   -2.993  0.799   2.262   -0.300     0.669      -0.170     0.005
C9    -0.820  -0.526  1.508   -0.811  -0.581  1.463   -0.581     1.578      -3.490     0.033
C10   0.148   -0.877  0.471   0.258   -0.829  0.614   1.076      -1.834     4.551      0.341
H11   1.886   0.393   -2.188  1.804   0.377   -2.270  -0.418     0.280      0.071      0.012
H12   -0.175  1.725   -1.485  -0.211  1.699   -1.594  -0.513     0.207      -0.171     0.016
H13   -2.032  2.176   -0.125  -2.114  2.138   -0.084  0.231      0.403      0.297      -0.011
H14   -0.933  -1.215  2.318   -0.989  -1.212  2.321   -0.270     0.089      0.395      0.008
H15   0.897   -1.680  0.904   0.912   -1.664  0.825   -1.471     1.247      -1.423     0.055

Sum of the work: 2.863 eV. Energy above the relaxed shape: 2.724 eV

# C[S@](=O)[C@H](Br)CCS

atom  x (Å)   y (Å)   z (Å)   x0 (Å)  y0 (Å)  z0 (Å)  Fx (eV/Å)  Fy (eV/Å)  Fz (eV/Å)  work (eV)
C1    2.763   -0.142  -0.973  2.696   -0.176  -0.990  -2.995     -2.305     1.648      0.126
S2    1.847   0.032   0.593   1.833   0.073   0.563   0.699      1.188      -0.620     0.029
O3    1.767   -1.293  1.199   1.733   -1.263  1.198   -0.249     -1.007     0.364      -0.011
C4    0.236   0.361   -0.162  0.180   0.374   -0.150  -1.975     -1.555     -0.025     0.045
Br5   0.185   2.069   -1.040  0.193   2.117   -1.007  0.091      0.193      0.130      0.007
C6    -0.899  0.223   0.950   -0.855  0.301   0.951   2.131      6.112      -1.482     0.285
C7    -2.282  0.433   0.463   -2.290  0.381   0.451   -0.789     -4.502     0.973      0.114
S8    -2.778  -0.978  -0.805  -2.744  -0.923  -0.724  0.449      0.367      2.164      0.105
H9    3.729   -0.332  -0.769  3.721   -0.424  -0.726  3.318      -0.625     0.982      0.037
H10   2.338   -0.985  -1.489  2.229   -1.013  -1.507  -0.264     -0.249     -0.276     0.020
H11   2.668   0.715   -1.476  2.667   0.732   -1.586  -0.405     3.239      -2.095     0.143
H12   -0.003  -0.385  -0.971  -0.006  -0.363  -0.930  0.485      0.553      0.775      0.021
H13   -0.719  1.154   1.656   -0.677  1.107   1.667   -0.125     -1.663     -1.014     0.031
H14   -0.720  -0.590  1.517   -0.693  -0.645  1.472   0.294      -2.999     1.592      0.051
H15   -2.507  1.262   -0.073  -2.461  1.313   -0.087  -0.217     2.691      -1.295     0.073
H16   -2.898  0.352   1.380   -2.976  0.358   1.294   -0.241     0.041      -0.896     0.048
H17   -2.578  -1.936  0.172   -2.548  -1.951  0.110   -0.206     0.521      -0.924     0.022

Sum of the work: 1.145 eV. Energy above the relaxed shape: 1.151 eV